Acidities (computed, isolated molecules, 298.15 K, ±0.5 kcal/mol)

NCCOC(=O)C(N)F

ion formed          atom  deprotonation enthalpy (kcal/mol)
NCCOC(=O)[C-](N)F   C     372.2
[NH-]CCOC(=O)C(N)F  N     387.4

NCCOC(=O)C(N)N

ion formed          atom  deprotonation enthalpy (kcal/mol)
NCCOC(=O)[C-](N)N   C     371.6
[NH-]C(N)C(=O)OCCN  N     373.8

NCCOC(=O)C(N)O

ion formed          atom  deprotonation enthalpy (kcal/mol)
NCCOC(=O)C(N)[O-]   O     355.6
NCCOC(=O)[C-](N)O   C     369.9
[NH-]C(O)C(=O)OCCN  N     372.1
[NH-]CCOC(=O)C(N)O  N     387.2